Electron affinities of radicals (calculated, isolated molecules, 298.15 K, ±0.02 eV)

{"radical": "[NH]CCCCCCCc1ccccc1", "anion": "[NH-]CCCCCCCc1ccccc1", "electron_affinity_ev": 0.781}
{"radical": "[NH]CCCCCCC1CC1", "anion": "[NH-]CCCCCCC1CC1", "electron_affinity_ev": 0.948}
{"radical": "[NH]CCCCCCCN", "anion": "[NH-]CCCCCCCN", "electron_affinity_ev": 1.013}
{"radical": "[NH]CCCCCCBr", "anion": "[NH-]CCCCCCBr", "electron_affinity_ev": 1.098}
{"radical": "[NH]CCCCCC[N+](=O)[O-]", "anion": "[NH-]CCCCCC[N+](=O)[O-]", "electron_affinity_ev": 1.147}
{"radical": "N#CCCCCCC[NH]", "anion": "N#CCCCCCC[NH-]", "electron_affinity_ev": 1.223}
{"radical": "N#C[CH]CCCCCN", "anion": "N#C[CH-]CCCCCN", "electron_affinity_ev": 1.403}
{"radical": "N#C[CH]CCCCC1CC1", "anion": "N#C[CH-]CCCCC1CC1", "electron_affinity_ev": 1.454}
{"radical": "NC(=O)[CH]CCCCCc1ccccc1", "anion": "NC(=O)[CH-]CCCCCc1ccccc1", "electron_affinity_ev": 1.544}
{"radical": "NC(=O)[CH]CCCCCl", "anion": "NC(=O)[CH-]CCCCCl", "electron_affinity_ev": 1.667}
{"radical": "NC(=O)[CH]CCCCF", "anion": "NC(=O)[CH-]CCCCF", "electron_affinity_ev": 1.699}
{"radical": "NC(=O)[CH]CCCCC(F)(F)F", "anion": "NC(=O)[CH-]CCCCC(F)(F)F", "electron_affinity_ev": 1.826}
{"radical": "NC(=O)[CH]CCCCS", "anion": "NC(=O)[CH-]CCCCS", "electron_affinity_ev": 1.836}
{"radical": "NC(=O)CCCCC[S]", "anion": "NC(=O)CCCCC[S-]", "electron_affinity_ev": 2.668}
{"radical": "[NH]C(=O)CCCCCCc1ccccc1", "anion": "[NH-]C(=O)CCCCCCc1ccccc1", "electron_affinity_ev": 2.946}
{"radical": "[NH]C(=O)CCCCCF", "anion": "[NH-]C(=O)CCCCCF", "electron_affinity_ev": 2.996}
{"radical": "[NH]C(=O)CCCCCCl", "anion": "[NH-]C(=O)CCCCCCl", "electron_affinity_ev": 3.078}
{"radical": "[NH]C(=O)CCCCCC(F)(F)F", "anion": "[NH-]C(=O)CCCCCC(F)(F)F", "electron_affinity_ev": 3.172}
{"radical": "[NH]C(=O)CCCCCS", "anion": "[NH-]C(=O)CCCCCS", "electron_affinity_ev": 3.196}